Reaction enthalpies from bond strengths (calculated, isolated molecules, 298.15 K, bond dissociation enthalpies in kJ/mol, machine-learned potential, ±2 kJ/mol):

O=Cc1ccc(Br)s1 + C (methane) → CC=O (acetaldehyde) + Brc1cccs1 (2-bromothiophene)
Broken: C-C in O=Cc1ccc(Br)s1 436.5, C-H in C (methane) 438.0
Formed: C-C in CC=O (acetaldehyde) 353.0, C-H in Brc1cccs1 (2-bromothiophene) 492.2
ΔH = 874.5 - 845.2 = 29.3 kJ/mol

ClCC#CCC1CC1 + BrBr (bromine) → ClCC#CBr + BrCC1CC1
Broken: C-C in ClCC#CCC1CC1 515.0, Br-Br in BrBr (bromine) 192.5
Formed: C-Br in ClCC#CBr 402.0, C-Br in BrCC1CC1 287.7
ΔH = 707.5 - 689.7 = 17.8 kJ/mol